# Bond dissociation enthalpy by substituent, calculated (isolated molecules, 298.15 K, machine-learned potential, ±0.02 eV)

substituent,molecule,product,bond dissociation enthalpy (eV)
acetoxy,C=Cc1cccnc1OC(C)=O,C=Cc1[c]ccnc1OC(C)=O + [H],4.868
acetyl,C=Cc1cccnc1C(C)=O,C=Cc1[c]ccnc1C(C)=O + [H],4.853
hydroxy,C=Cc1cccnc1O,C=Cc1[c]ccnc1O + [H],4.861
hydroxymethyl,C=Cc1cccnc1CO,C=Cc1[c]ccnc1CO + [H],4.853
carboxy,C=Cc1cccnc1C(=O)O,C=Cc1[c]ccnc1C(=O)O + [H],4.865
methylthio,C=Cc1cccnc1SC,C=Cc1[c]ccnc1SC + [H],4.852
ethyl,C=Cc1cccnc1CC,C=Cc1[c]ccnc1CC + [H],4.831
fluoro,C=Cc1cccnc1F,C=Cc1[c]ccnc1F + [H],4.876
formyl,C=Cc1cccnc1C=O,C=Cc1[c]ccnc1C=O + [H],4.849
cyano,C=Cc1cccnc1C#N,C=Cc1[c]ccnc1C#N + [H],4.867
methoxy,C=Cc1cccnc1OC,C=Cc1[c]ccnc1OC + [H],4.857
H,C=Cc1cccnc1 (3-vinylpyridine),C=Cc1[c]ccnc1 + [H],4.837
cyclopropyl,C=Cc1cccnc1C1CC1,C=Cc1[c]ccnc1C1CC1 + [H],4.846
chloro,C=Cc1cccnc1Cl,C=Cc1[c]ccnc1Cl + [H],4.859
vinyl,C=Cc1cccnc1C=C,C=Cc1[c]ccnc1C=C + [H],4.853
methylsulfonyl,C=Cc1cccnc1S(C)(=O)=O,C=Cc1[c]ccnc1S(C)(=O)=O + [H],4.858
nitro,C=Cc1cccnc1[N+](=O)[O-],C=Cc1[c]ccnc1[N+](=O)[O-] + [H],4.878
isopropyl,C=Cc1cccnc1C(C)C,C=Cc1[c]ccnc1C(C)C + [H],4.836
carbamoyl,C=Cc1cccnc1C(N)=O,C=Cc1[c]ccnc1C(N)=O + [H],4.854
tert-butyl,C=Cc1cccnc1C(C)(C)C,C=Cc1[c]ccnc1C(C)(C)C + [H],4.837
phenyl,C=Cc1cccnc1-c1ccccc1,C=Cc1[c]ccnc1-c1ccccc1 + [H],4.850
trifluoromethyl,C=Cc1cccnc1C(F)(F)F,C=Cc1[c]ccnc1C(F)(F)F + [H],4.864
ethynyl,C#Cc1ncccc1C=C,C#Cc1ncc[c]c1C=C + [H],4.846
mercapto,C=Cc1cccnc1S,C=Cc1[c]ccnc1S + [H],4.855
bromo,C=Cc1cccnc1Br,C=Cc1[c]ccnc1Br + [H],4.852
aminomethyl,C=Cc1cccnc1CN,C=Cc1[c]ccnc1CN + [H],4.841
amino,C=Cc1cccnc1N,C=Cc1[c]ccnc1N + [H],4.868
benzyl,C=Cc1cccnc1Cc1ccccc1,C=Cc1[c]ccnc1Cc1ccccc1 + [H],4.843
acetamido,C=Cc1cccnc1NC(C)=O,C=Cc1[c]ccnc1NC(C)=O + [H],4.869
methoxycarbonyl,C=Cc1cccnc1C(=O)OC,C=Cc1[c]ccnc1C(=O)OC + [H],4.849
dimethylamino,C=Cc1cccnc1N(C)C,C=Cc1[c]ccnc1N(C)C + [H],4.850
methyl,C=Cc1cccnc1C,C=Cc1[c]ccnc1C + [H],4.835